**Reaction thermochemistry (computed, isolated molecules, 298.15 K, ±3 kJ/mol)**

reaction,ΔH (kJ/mol),Gibbs energy of reaction (kJ/mol)
Oc1cccc(-c2ccccc2)c1C(F)(F)F + chlorine (ClCl) ⇌ Oc1cccc(-c2cccc(Cl)c2)c1C(F)(F)F + hydrogen chloride (Cl),-122.7,-119.5
Oc1cccc(-c2ccccc2)c1C(F)(F)F + chlorine (ClCl) ⇌ Oc1cccc(-c2ccc(Cl)cc2)c1C(F)(F)F + hydrogen chloride (Cl),-122.7,-119.7
Oc1cccc(-c2ccccc2)c1C(F)(F)F + nitric acid (O[N+](=O)[O-]) ⇌ O=[N+]([O-])c1ccccc1-c1cccc(O)c1C(F)(F)F + water (O),-116.1,-108.3
Oc1cccc(-c2ccccc2)c1C(F)(F)F + methane (C) ⇌ Cc1c(O)cccc1-c1ccccc1 + fluoroform (FC(F)F),4.1,-5.3
Oc1cccc(-c2ccccc2)c1C(F)(F)F + nitric acid (O[N+](=O)[O-]) ⇌ O=[N+]([O-])c1cccc(-c2cccc(O)c2C(F)(F)F)c1 + water (O),-127.2,-119.6
C=Cc1nc2ccc(C(=O)O)cc2[nH]1 + methylamine (CN) ⇌ C=Cc1nc2ccc(C(=O)NC)cc2[nH]1 + water (O),-23.5,-20.5
C=Cc1nc2ccc(C(=O)O)cc2[nH]1 + nitric acid (O[N+](=O)[O-]) ⇌ C=Cc1nc2ccc(C(=O)O)c([N+](=O)[O-])c2[nH]1 + water (O),-101.8,-93.7
C=Cc1nc2ccc(C(=O)O)cc2[nH]1 + hydrogen bromide (Br) ⇌ CC(Br)c1nc2ccc(C(=O)O)cc2[nH]1,-67.6,-21.2
C=Cc1nc2ccc(C(=O)O)cc2[nH]1 + hydrogen chloride (Cl) ⇌ CC(Cl)c1nc2ccc(C(=O)O)cc2[nH]1,-58.9,-12.8
C=Cc1nc2ccc(C(=O)O)cc2[nH]1 + chlorine (ClCl) ⇌ C=Cc1nc2ccc(C(=O)O)c(Cl)c2[nH]1 + hydrogen chloride (Cl),-104.0,-101.1
C=Cc1nc2ccc(C(=O)O)cc2[nH]1 ⇌ C=Cc1nc2ccccc2[nH]1 + carbon dioxide (O=C=O),-12.9,-58.1
C=Cc1nc2ccc(C(=O)O)cc2[nH]1 + chlorine (ClCl) ⇌ C=Cc1nc2cc(Cl)c(C(=O)O)cc2[nH]1 + hydrogen chloride (Cl),-94.4,-92.2
C=Cc1nc2ccc(C(=O)O)cc2[nH]1 + water (O) ⇌ CC(O)c1nc2ccc(C(=O)O)cc2[nH]1,-45.3,1.7
COC(C[Si](C)(C)C)=NCSC + methane (C) ⇌ COC(C)=NCSC + C[Si](C)(C)C,16.4,7.3
COC(C[Si](C)(C)C)=NCSC + methane (C) ⇌ CC[Si](C)(C)C + COC=NCSC,50.9,34.6
COC(C[Si](C)(C)C)=NCSC + chlorine (ClCl) ⇌ COC(=NCSC)C(Cl)[Si](C)(C)C + hydrogen chloride (Cl),-103.8,-102.5
COC(C[Si](C)(C)C)=NCSC + hydrogen ([H][H]) ⇌ COC(C[Si](C)(C)C)NCSC,-45.2,-11.5
COC(C[Si](C)(C)C)=NCSC + hydrogen peroxide (OO) ⇌ COC(C[Si](C)(C)C)=NCS(C)=O + water (O),-227.3,-218.3
COC(C[Si](C)(C)C)=NCSC + chlorine (ClCl) ⇌ COC(C[Si](C)(C)C)=NCSCCl + hydrogen chloride (Cl),-111.6,-106.8
C[Si](C)(C)CP(=O)(O)O + chlorine (ClCl) ⇌ C[Si](C)(C)C(Cl)P(=O)(O)O + hydrogen chloride (Cl),-96.2,-90.7
C[Si](C)(C)CP(=O)(O)O + chlorine (ClCl) ⇌ C[Si](C)(CCl)CP(=O)(O)O + hydrogen chloride (Cl),-109.7,-104.3